# Enthalpies of homolysis (calculated, isolated molecules, 298.15 K, ±0.6 kcal/mol)

## Brc1ccccc1-c1ccccc1

bond,radicals formed,enthalpy of homolysis (kcal/mol)
C-Br,[Br] + [c]1ccccc1-c1ccccc1,79.7
C-C,Brc1[c]cccc1 + [c]1ccccc1,116.9
C-H,Brc1[c]cccc1-c1ccccc1 + [H],113.7
C-H,Brc1c[c]ccc1-c1ccccc1 + [H],113.0
C-H,Brc1cc[c]cc1-c1ccccc1 + [H],113.2
C-H,Brc1ccc[c]c1-c1ccccc1 + [H],113.1
C-H,Brc1ccccc1-c1[c]cccc1 + [H],113.3
C-H,Brc1ccccc1-c1c[c]ccc1 + [H],112.7
C-H,Brc1ccccc1-c1cc[c]cc1 + [H],112.9

## O=CC1=NCCO1

bond,radicals formed,enthalpy of homolysis (kcal/mol)
C-C,[CH]=O + [C]1=NCCO1,96.4
C-H,O=[C]C1=NCCO1 + [H],93.5
C-H,O=CC1=N[CH]CO1 + [H],81.0
C-H,O=CC1=NC[CH]O1 + [H],95.6

## FC(F)(F)COCc1ccccc1

bond,radicals formed,enthalpy of homolysis (kcal/mol)
C-F,[F] + F[C](F)COCc1ccccc1,126.9
C-C,F[C](F)F + [CH2]OCc1ccccc1,95.1
C-O,[CH2]C(F)(F)F + [O]Cc1ccccc1,85.5
C-O,[O]CC(F)(F)F + [CH2]c1ccccc1,74.1
C-C,[CH2]OCC(F)(F)F + [c]1ccccc1,100.5
C-H,FC(F)(F)[CH]OCc1ccccc1 + [H],96.1
C-H,FC(F)(F)CO[CH]c1ccccc1 + [H],85.1
C-H,FC(F)(F)COCc1[c]cccc1 + [H],112.6
C-H,FC(F)(F)COCc1c[c]ccc1 + [H],112.7
C-H,FC(F)(F)COCc1cc[c]cc1 + [H],112.9